Proton affinities (calculated, isolated molecules, 298.15 K, ±0.5 kcal/mol):

**NC1COC(=O)C1S**

ion formed	atom	proton affinity (kcal/mol)
[NH3+]C1COC(=O)C1S	N	209.3
NC1COC(=[OH+])C1S	O	201.4
NC1COC(=O)C1[SH2+]	S	187.7
NC1C[OH+]C(=O)C1S	O	183.2

**CC(=O)C=COC(C)=O**

ion formed	atom	proton affinity (kcal/mol)
CC(=O)C=COC(C)=[OH+]	O	189.5

**O=C(CCl)OCBr**

ion formed	atom	proton affinity (kcal/mol)
[OH+]=C(CCl)OCBr	O	189.3
O=C(CCl)[OH+]CBr	O	170.0